Tautomeric equilibria, calculated (isolated molecules, 298.15 K, from a machine-learned potential, ±1.6 kJ/mol):

tautomer A       tautomer B       ΔH (A to B) (kJ/mol)  ΔG (A to B) (kJ/mol)  B at equilibrium (%)
CC=CC(O)=CC#N    C=CCC(=O)CC#N    0.6                   -1.2                  62
C=CCC(O)=CC#N    C=CCC(=O)CC#N    -12.5                 -14.0                 >99
C=CC=C(O)CC#N    C=CCC(=O)CC#N    -21.3                 -22.2                 >99
CC=CC(=O)CC#N    C=CCC(=O)CC#N    16.5                  16.4                  <1
CC=CC(O)=CC1CC1  C=CCC(=O)CC1CC1  -12.1                 -14.3                 >99
C=CC=C(O)CC1CC1  C=CCC(=O)CC1CC1  -21.6                 -24.9                 >99
CC=CC(=O)CC1CC1  C=CCC(=O)CC1CC1  17.1                  16.9                  <1
C=CCC(O)=CC1CC1  C=CCC(=O)CC1CC1  -35.5                 -37.4                 >99